## Isomers (calculated, isolated molecules, 298.15 K)

### C10H9ClN2 (±1 kJ/mol)

| isomer | relative enthalpy (kJ/mol) |
| --- | --- |
| N#CC[N@@]1C[C@@H]1c1ccc(Cl)cc1 | 0.0 |
| N#CC[N@@]1C[C@H]1c1ccc(Cl)cc1 | 13.3 |

### C12H13Cl2N (±1 kJ/mol)

| isomer | relative enthalpy (kJ/mol) |
| --- | --- |
| C=C[C@@H](CCl)N/C=C/c1ccc(Cl)cc1 | 0.0 |
| C=C[C@@H](CCl)N/C=C\c1ccc(Cl)cc1 | 2.5 |

### C7H13F3O2 (±0.9 kJ/mol)

| isomer | relative enthalpy (kJ/mol) |
| --- | --- |
| CC(C)C[C@@H](O)[C@H](O)C(F)(F)F | 0.0 |
| CC(C)C[C@@H](O)[C@@H](O)C(F)(F)F | 4.7 |

### C7H10O3 (±0.8 kJ/mol)

| isomer | relative enthalpy (kJ/mol) |
| --- | --- |
| C=C[C@@H](O)O/C=C/[C@@H]1CO1 | 2.8 |
| C=C[C@@H](O)O/C=C\[C@@H]1CO1 | 0.0 |
| C=C[C@@H](O)O/C=C/[C@H]1CO1 | 0.3 |
| C=C[C@@H](O)O/C=C\[C@H]1CO1 | 1.3 |

### C6H4F3N3O (±2 kJ/mol)

| isomer | relative enthalpy (kJ/mol) |
| --- | --- |
| O/N=C/c1nc(C(F)F)ncc1F | 250.3 |
| CC(=O)c1ncc(C(F)(F)F)nn1 | 166.6 |
| CC(=O)c1ncnnc1C(F)(F)F | 173.9 |
| O/N=C/c1cnncc1C(F)(F)F | 289.1 |
| O=C(CC(F)(F)F)c1ncncn1 | 50.9 |
| C#Cc1n[nH]c(N)c1OC(F)(F)F | 248.7 |
| O/N=C/c1ccnc(C(F)(F)F)n1 | 185.0 |
| Nc1ncnc(C(F)(F)F)c1C=O | 0.0 |

### C7H9NO5 (±1 kJ/mol)

| isomer | relative enthalpy (kJ/mol) |
| --- | --- |
| O=[N+]([O-])[C@@H](O)[C@H](O)Cc1ccco1 | 0.0 |
| O=[N+]([O-])[C@@H](O)[C@@H](O)Cc1ccco1 | 3.0 |

### C7H10BNO2 (±2 kJ/mol)

| isomer | relative enthalpy (kJ/mol) |
| --- | --- |
| CC(=O)NBCc1ccco1 | 179.7 |
| N#C[C@@H]1CCC=C[C@H]1B(O)O | 0.0 |

### C11H18O (±0.9 kJ/mol)

| isomer | relative enthalpy (kJ/mol) |
| --- | --- |
| C#C[C@@H]1[C@H](CCO)CCC[C@@H]1C | 0.0 |
| C#C[C@@H]1[C@@H](CCO)CCC[C@@H]1C | 10.5 |
| C#C[C@@H]1[C@H](CCO)CCC[C@H]1C | 9.5 |
| C#C[C@@H]1[C@@H](CCO)CCC[C@H]1C | 3.1 |